Calculated tautomers (gas phase, 298.15 K, ±1 to 2 kJ/mol)

tautomer A: tautomer B | ΔH (A to B) (kJ/mol) | ΔG (A to B) (kJ/mol)
- COC(O)=NC(=S)NN(C)C: COC(=O)NC(=S)NN(C)C | -48 | -50
- COC(=O)N=C(S)NN(C)C: COC(=O)NC(=S)NN(C)C | -46 | -46
- COC(O)=NC(S)=NN(C)C: COC(=O)NC(=S)NN(C)C | -61 | -63
- COC(=O)NC(S)=NN(C)C: COC(=O)NC(=S)NN(C)C | -28 | -26
- Clc1cc(-c2ccccc2)[nH]n1: Clc1cc(-c2ccccc2)n[nH]1 | 3 | 4
- COc1coc(C(=N)O)n1: COc1coc(C(N)=O)n1 | -52 | -53
- O=C(O)CC(O)=CCCO: O=C(O)CC(=O)CCCO | -32 | -32
- OCCC=C(O)C=C(O)O: O=C(O)CC(=O)CCCO | -96 | -97
- O=C(O)C=C(O)CCCO: O=C(O)CC(=O)CCCO | 7 | 7
- O=C(C=C(O)O)CCCO: O=C(O)CC(=O)CCCO | -20 | -23
- CCC1C=C(O)OC1: CCC1COC(=O)C1 | -102 | -101
- NC=[N+]([O-])O: NC[N+](=O)[O-] | -36 | -37